A relaxed molecule, calculated positions (Å). Atoms in no particular order

| atom | x (Å) | y (Å) | z (Å) |
| --- | --- | --- | --- |
| H1 | 0.653 | 3.437 | 0.451 |
| H2 | 2.276 | 4.928 | 1.922 |
| C3 | -1.821 | -1.282 | -1.525 |
| C4 | 1.513 | 4.620 | 2.639 |
| C5 | -0.234 | -3.077 | -1.802 |
| C6 | 1.059 | 0.203 | 1.577 |
| H7 | 1.582 | 0.365 | 2.507 |
| C8 | -2.139 | -2.849 | -3.428 |
| H9 | 1.174 | -1.862 | 1.825 |
| C10 | 0.787 | -1.064 | 1.202 |
| H11 | 1.330 | -3.166 | -0.343 |
| C12 | 0.859 | 2.663 | 1.180 |
| O13 | 1.404 | 2.397 | 3.480 |
| C14 | -1.129 | -0.840 | -0.408 |
| H15 | 1.831 | 4.863 | 3.647 |
| H16 | -1.505 | 0.001 | 0.156 |
| H17 | 0.441 | 1.203 | -0.237 |
| C18 | 1.269 | 3.136 | 2.523 |
| H19 | 0.602 | 5.165 | 2.395 |
| C20 | 0.450 | -2.633 | -0.678 |
| F21 | -2.188 | -1.895 | -4.369 |
| F22 | -1.607 | -3.935 | -3.995 |
| H23 | -2.718 | -0.772 | -1.846 |
| H24 | 0.108 | -3.947 | -2.341 |
| C25 | 0.748 | 1.378 | 0.787 |
| F26 | -3.409 | -3.144 | -3.118 |
| C27 | 0.029 | -1.499 | 0.022 |
| C28 | -1.368 | -2.396 | -2.226 |

Bonds of each atom but hydrogen, with their lengths:
C3: C14 1.386, H23 1.081, C28 1.392
C4: H2 1.091, H15 1.085, C18 1.508, H19 1.089
C5: C20 1.389, H24 1.079, C28 1.389
C6: H7 1.079, C10 1.349, C25 1.450
C8: F21 1.341, F22 1.336, F26 1.340, C28 1.498
C10: C6 1.349, H9 1.084, C27 1.468
C12: H1 1.083, C18 1.482, C25 1.348
O13: C18 1.217
C14: C3 1.386, H16 1.080, C27 1.400
C18: C4 1.508, C12 1.482, O13 1.217
C20: C5 1.389, H11 1.082, C27 1.398
F21: C8 1.341
F22: C8 1.336
C25: C6 1.450, C12 1.348, H17 1.083
F26: C8 1.340
C27: C10 1.468, C14 1.400, C20 1.398
C28: C3 1.392, C5 1.389, C8 1.498

Double bonds: C6=C10, C12=C25, O13=C18
Aromatic bonds: C3:C14, C3:C28, C5:C20, C5:C28, C14:C27, C20:C27

SMILES: CC(=O)/C=C\C=C/c1ccc(C(F)(F)F)cc1

Atoms in the order of the SMILES: C4, C18, O13, C12, C25, C6, C10, C27, C20, C5, C28, C8, F21, F22, F26, C3, C14